## Enthalpies of isomers (calculated, gas phase, 298.15 K)

### C11H20N2OS (±0.2 kcal/mol)

isomer: ΔH relative to the lowest isomer listed (kcal/mol)
C=C[C@H]1CCCC[C@@H]2[C@H](OC)S[C@]12NN: 0.0
C=C[C@H]1CCCC[C@H]2[C@H](OC)S[C@@]12NN: 2.3
C=C[C@H]1CCCC[C@H]2[C@H](OC)S[C@]12NN: 1.9
C=C[C@H]1CCCC[C@H]2[C@@H](OC)S[C@]12NN: 2.1

### C15H15N (±0.7 kcal/mol)

C/N=C(\Cc1ccccc1)c1ccccc1: 0.0
C(/Cc1ccccc1)=N\Cc1ccccc1: 1.8

### C8H14O4 (±0.2 kcal/mol)

COC(=O)[C@H]1CCC[C@@H](CO)O1: 0.0
COC(=O)[C@H]1CCC[C@H](CO)O1: 2.9

### C9H15BN2O4S (±0.7 kcal/mol)

CO[C@]1(B(O)OC(N)=O)CC[C@@](C)(C#N)CS1: 5.6
CC(=O)NCO[C@H](C)c1c[nH]c(S)c1B(O)O: 0.0

### C11H12FNO2 (±0.2 kcal/mol)

COC[C@H]1C(=O)N[C@@H]1c1ccc(F)cc1: 0.0
COC[C@H]1C(=O)N[C@H]1c1ccc(F)cc1: 0.2

### C6H15N3 (±0.19 kcal/mol)

CN(C)C/N=C\CCN: 3.1
CN(C)C/N=C/CCN: 0.0

### C10H18N4O3S (±0.3 kcal/mol)

C[C@@]1(COCSc2nnon2)CC[C@H](NO)CC1: 1.4
C[C@@]1(COCSc2nnon2)CC[C@@H](NO)CC1: 0.0

### C7H7F3O (±0.2 kcal/mol)

CC#C/C(C)=C/OC(F)(F)F: 0.0
CC#C/C(C)=C\OC(F)(F)F: 0.4